Conformers of CC(=O)N[C@H]1C[C@H]1SC[C@@H]1CCSCC[C@@H]1C=O (computed, gas phase, atoms numbered as in the SMILES, hydrogens last, machine-learned potential, ±0.1 kcal/mol):

conformer	shape	energy above the lowest (kcal/mol)
1	C1-C2-N4-C5 -13°; C2-N4-C5-C6 -172°; C6-C7-S8-C9 155°; C7-S8-C9-C10 -154°; S8-C9-C10-C11 -158°	0.00
2	C1-C2-N4-C5 -179°; C2-N4-C5-C6 -165°; C6-C7-S8-C9 142°; C7-S8-C9-C10 48°; S8-C9-C10-C11 -172°	0.25
3	C1-C2-N4-C5 179°; C2-N4-C5-C6 -164°; C6-C7-S8-C9 152°; C7-S8-C9-C10 -178°; S8-C9-C10-C11 -71°	0.28
4	C1-C2-N4-C5 -177°; C2-N4-C5-C6 -168°; C6-C7-S8-C9 139°; C7-S8-C9-C10 88°; S8-C9-C10-C11 -58°	0.30
5	C1-C2-N4-C5 -180°; C2-N4-C5-C6 -168°; C6-C7-S8-C9 139°; C7-S8-C9-C10 88°; S8-C9-C10-C11 -62°	0.60